Calculated conformers (gas phase, atoms numbered as in the SMILES, hydrogens last, ±0.1 kcal/mol)

**C=C[C@H]1C[C@H]2C[C@@H](NC(C)=O)[C@@H]([Si](C)(C)C)CC[C@@H]21**

conformer	shape	energy above the lowest (kcal/mol)
1	C1-C2-C3-C4 132°; C6-C7-N8-C9 -121°; C7-N8-C9-C10 178°; C7-C12-Si13-C14 -163°	0.00
2	C1-C2-C3-C4 131°; C6-C7-N8-C9 -91°; C7-N8-C9-C10 177°; C7-C12-Si13-C14 -160°	0.44
3	C1-C2-C3-C4 8°; C6-C7-N8-C9 60°; C7-N8-C9-C10 -174°; C7-C12-Si13-C14 -159°	3.06

**C=C[C@H]1C[C@@H]2C[C@H](NC(C)=O)[C@@H]([Si](C)(C)C)CC[C@@H]21**

conformer	shape	energy above the lowest (kcal/mol)
1	C1-C2-C3-C4 131°; C6-C7-N8-C9 83°; C7-N8-C9-C10 -176°; C7-C12-Si13-C14 -82°	0.00
2	C1-C2-C3-C4 130°; C6-C7-N8-C9 -63°; C7-N8-C9-C10 177°; C7-C12-Si13-C14 -77°	2.02
3	C1-C2-C3-C4 10°; C6-C7-N8-C9 -63°; C7-N8-C9-C10 177°; C7-C12-Si13-C14 -79°	2.46

**CP(C)C/N=C\OC(F)(F)F**

conformer	shape	energy above the lowest (kcal/mol)
1	C1-P2-C4-N5 52°; P2-C4-N5-C6 -102°; N5-C6-O7-C8 -179°; C6-O7-C8-F9 180°	0.00
2	C1-P2-C4-N5 -70°; P2-C4-N5-C6 -91°; N5-C6-O7-C8 -179°; C6-O7-C8-F9 -180°	1.24
3	C1-P2-C4-N5 75°; P2-C4-N5-C6 -105°; N5-C6-O7-C8 173°; C6-O7-C8-F9 60°	1.52
4	C1-P2-C4-N5 51°; P2-C4-N5-C6 -180°; N5-C6-O7-C8 -180°; C6-O7-C8-F9 -60°	1.81

**Oc1cccnc1-c1ccco1**

conformer	shape	energy above the lowest (kcal/mol)
1	H13-O1-C2-C3 -180°; N6-C7-C8-C9 0°	0.00
2	H13-O1-C2-C3 -170°; N6-C7-C8-C9 -143°	4.05
3	H13-O1-C2-C3 1°; N6-C7-C8-C9 180°	5.05
4	H13-O1-C2-C3 0°; N6-C7-C8-C9 0°	5.93

**C=Cc1nc(N(C(C)=O)C(=O)N(C(F)F)[C@H]2CCC[C@H]2C)cs1**

conformer	shape	energy above the lowest (kcal/mol)
1	C1-C2-C3-N4 3°; N4-C5-N6-C7 179°; C5-N6-C7-C8 174°; C5-N6-C10-O11 -86°; N6-C10-N12-C13 -11°	0.00
2	C1-C2-C3-N4 0°; N4-C5-N6-C7 -69°; C5-N6-C7-C8 4°; C5-N6-C10-O11 52°; N6-C10-N12-C13 3°	2.18
3	C1-C2-C3-N4 -2°; N4-C5-N6-C7 -161°; C5-N6-C7-C8 175°; C5-N6-C10-O11 -110°; N6-C10-N12-C13 10°	3.52
4	C1-C2-C3-N4 179°; N4-C5-N6-C7 160°; C5-N6-C7-C8 -172°; C5-N6-C10-O11 102°; N6-C10-N12-C13 -18°	4.28

**CC(=O)OCC(=O)SC[S@](C)=O**

conformer	shape	energy above the lowest (kcal/mol)
1	C1-C2-O4-C5 -177°; C2-O4-C5-C6 66°; O4-C5-C6-O7 21°; C5-C6-S8-C9 -178°; C6-S8-C9-S10 -103°	0.00
2	C1-C2-O4-C5 -178°; C2-O4-C5-C6 84°; O4-C5-C6-O7 -174°; C5-C6-S8-C9 -178°; C6-S8-C9-S10 -106°	0.46
3	C1-C2-O4-C5 178°; C2-O4-C5-C6 -84°; O4-C5-C6-O7 173°; C5-C6-S8-C9 178°; C6-S8-C9-S10 -80°	1.25
4	C1-C2-O4-C5 177°; C2-O4-C5-C6 -80°; O4-C5-C6-O7 168°; C5-C6-S8-C9 -179°; C6-S8-C9-S10 84°	1.50
5	C1-C2-O4-C5 -175°; C2-O4-C5-C6 70°; O4-C5-C6-O7 15°; C5-C6-S8-C9 -177°; C6-S8-C9-S10 -84°	1.87